## Computed geometry (isolated molecules, Å, at the energy minimum)

24
C8H12O4
H -1.8556 0.8996 -1.7337
C -1.5288 2.3657 1.8885
H -2.7099 1.0755 0.7234
C -1.7215 1.4791 0.9139
C 1.5183 -2.5041 0.0193
H -0.4839 -0.5452 2.1351
H 2.5563 -2.7367 0.2610
C -0.0589 -0.9556 1.2269
O 0.1353 0.9557 -2.3071
H 1.0329 -3.4241 -0.3021
O 0.9558 -1.7609 -2.2035
C -0.6295 0.9871 0.0173
O -0.5362 -0.4442 0.0536
O 2.2156 -0.4444 -0.8980
H 0.3336 1.4100 0.3194
H 1.1308 -2.3327 2.2005
H -0.9958 2.4294 -1.5074
H -0.5439 2.7657 2.0914
C 1.5145 -1.5575 -1.1513
H -2.3451 2.7176 2.5022
C -0.9042 1.3471 -1.4333
H 1.9936 0.1948 -1.5940
C 0.8543 -1.9251 1.2390
H 0.0725 0.0033 -2.4609

Structure: C=C[C@H](CO)O/C=C\CC(=O)O